**Bonds broken and formed (calculated, gas phase, 298.15 K, bond dissociation enthalpies in kJ/mol, machine-learned potential, ±2 kJ/mol)**

CC(=O)c1ncc(C(F)(F)F)cn1 + hydrogen sulfide, S → FC(F)(F)c1cnc(S)nc1 + acetaldehyde, CC=O; broken C-C in CC(=O)c1ncc(C(F)(F)F)cn1 380.2, S-H in hydrogen sulfide, S 380.5; formed C-S in FC(F)(F)c1cnc(S)nc1 368.5, C-H in acetaldehyde, CC=O 372.9; ΔH 760.7 - 741.4 = 19.3 kJ/mol